**Computed electron affinities of radicals (gas phase, 298.15 K, ±0.02 eV)**

| radical | anion | electron affinity (eV) |
| --- | --- | --- |
| [NH]C1C=C1C1CCC1 | [NH-]C1C=C1C1CCC1 | 0.863 |
| [O]C(=O)c1ccncn1 | O=C([O-])c1ccncn1 | 3.897 |